Distorted molecules: calculated forces (nN, ±0.014) and positions (pm); atoms in the order of the SMILES, hydrogens last

## O=C(NCF)NC1CC1

Energy above the relaxed shape: 1205 zJ

Forces:
O1 1.984 -0.523 5.864
C2 -3.190 5.649 -6.031
N3 -22.750 -21.322 19.735
C4 16.337 15.219 -6.545
F5 0.623 1.133 -1.887
N6 -0.443 -4.213 -4.793
C7 -8.074 0.258 -0.795
C8 16.537 -0.961 2.758
C9 6.086 12.894 -1.950
H10 4.058 2.594 -4.676
H11 0.939 -3.108 -4.687
H12 -1.204 0.208 -2.565
H13 5.402 3.120 1.912
H14 0.511 -0.011 -0.097
H15 -1.722 -0.213 2.006
H16 -5.783 0.992 0.532
H17 -9.775 3.677 6.605
H18 0.467 -15.393 -5.385

Positions:
O1 24.9 -53.9 -255.8
C2 26.0 -34.6 -132.0
N3 115.6 97.0 -73.5
C4 186.6 141.3 -155.5
F5 127.3 263.4 -203.8
N6 -84.9 -65.7 -54.9
C7 -102.8 -15.9 70.8
C8 -43.6 -54.7 189.7
C9 -160.5 -130.9 177.8
H10 76.1 90.0 29.9
H11 209.1 82.1 -233.4
H12 283.0 175.4 -99.8
H13 -171.3 -121.8 -102.3
H14 -167.8 71.8 76.6
H15 -13.0 30.3 248.3
H16 76.4 -102.5 174.3
H17 -228.9 -95.5 231.1
H18 -158.7 -216.6 148.7

## COC(=O)C[C@@](O)(CC(=O)O)OC

Energy above the relaxed shape: 1901 zJ

Forces:
C1 6.447 -3.590 -0.713
O2 -8.685 -2.163 0.092
C3 15.479 5.729 4.857
O4 -4.382 -0.367 -4.669
C5 -2.642 -6.953 -3.075
C6 -12.778 -16.179 9.365
O7 -8.943 -0.529 1.881
C8 -19.385 -0.253 12.893
C9 -36.191 -4.220 -14.351
O10 3.853 -2.325 2.288
O11 34.785 16.910 17.000
O12 10.864 12.291 -26.396
C13 12.899 -5.174 -6.248
H14 -2.971 0.975 -1.524
H15 -1.139 0.975 -0.136
H16 -0.305 1.022 0.828
H17 2.672 2.899 4.291
H18 -3.586 2.350 1.285
H19 1.441 1.163 0.581
H20 17.759 -7.318 -2.152
H21 3.891 3.751 -3.732
H22 1.449 -3.804 -1.445
H23 -1.107 4.618 3.328
H24 -4.135 -2.147 4.870
H25 -5.294 2.340 0.882

Positions:
C1 -284.9 -261.0 97.3
O2 -176.4 -217.0 -4.1
C3 -78.9 -171.7 55.0
O4 -37.5 -177.4 175.9
C5 32.8 -96.4 -48.9
C6 57.2 63.1 -25.4
O7 -67.1 103.4 -6.7
C8 143.6 81.4 78.7
C9 144.6 218.7 117.8
O10 50.3 304.1 95.1
O11 244.3 239.2 153.4
O12 102.1 110.2 -121.1
C13 34.4 111.1 -251.2
H14 -355.9 -312.5 40.7
H15 -295.6 -188.0 174.1
H16 -233.3 -349.1 140.2
H17 -23.7 -132.3 -157.5
H18 135.1 -159.9 -58.2
H19 -81.8 194.6 15.6
H20 226.0 49.6 69.0
H21 75.1 4.6 174.7
H22 236.7 341.5 186.7
H23 47.3 -1.0 -309.0
H24 119.5 171.2 -336.7
H25 -56.7 147.4 -271.8

## CN(C)C[C@@H](CC=O)[Si](C)(C)C

Energy above the relaxed shape: 424 zJ

Forces:
C1 -3.009 0.968 -8.251
N2 -7.048 -2.789 0.780
C3 -3.089 3.220 -0.359
C4 2.398 16.054 12.753
C5 0.918 -1.472 -0.534
C6 2.291 0.002 -1.251
C7 4.885 13.675 -4.888
O8 -3.651 -11.648 5.857
Si9 1.163 -1.425 2.525
C10 5.047 3.028 1.216
C11 -1.983 4.324 -0.697
C12 -4.201 -1.629 -2.432
H13 5.093 -0.541 5.712
H14 0.713 0.801 0.480
H15 0.258 -0.249 -0.168
H16 0.772 -0.705 -0.182
H17 1.262 0.402 -0.946
H18 1.978 -1.268 1.336
H19 -0.950 -3.718 0.089
H20 0.510 -11.215 -10.041
H21 -0.208 1.201 -0.727
H22 -0.209 -0.957 0.980
H23 -0.746 0.095 0.358
H24 -1.974 -1.448 -1.627
H25 -1.565 -0.725 0.524
H26 -2.080 0.799 -1.548
H27 -0.841 -1.094 -1.107
H28 0.464 -0.537 0.709
H29 0.526 -0.853 -1.074
H30 -0.699 -3.342 1.196
H31 2.822 -0.492 2.136
H32 0.266 1.451 -0.294
H33 0.885 0.091 -0.523

Positions:
C1 341.5 -12.2 29.3
N2 213.6 -46.1 70.9
C3 206.9 -188.9 118.2
C4 100.1 -26.7 -37.0
C5 -38.8 -7.3 31.9
C6 -35.0 98.7 143.9
C7 39.4 42.0 268.0
O8 6.9 -53.8 317.0
Si9 -168.0 30.1 -103.9
C10 -151.9 199.8 -161.4
C11 -330.2 11.9 -22.7
C12 -143.0 -90.6 -239.2
H13 409.6 -28.1 98.4
H14 337.4 88.7 -9.3
H15 373.3 -71.6 -58.4
H16 226.1 -258.1 37.6
H17 105.9 -210.2 161.9
H18 271.4 -188.8 201.0
H19 129.9 80.0 -78.9
H20 105.1 -99.4 -93.0
H21 -63.6 -105.8 80.2
H22 11.5 191.3 101.8
H23 -134.8 124.0 175.7
H24 124.3 110.0 317.5
H25 -47.9 218.0 -204.0
H26 -215.3 228.8 -239.3
H27 -151.5 274.8 -77.6
H28 -409.8 35.3 -96.9
H29 -346.1 86.4 59.6
H30 -345.8 -81.5 18.4
H31 -232.1 -75.6 -316.0
H32 -151.7 -197.4 -206.2
H33 -51.7 -77.4 -293.5

## NC(=O)[C@@H]1CNC1=O

Energy above the relaxed shape: 28 zJ

Forces:
N1 2.326 5.368 -4.473
C2 0.061 0.087 -0.067
O3 -0.006 -0.022 0.001
C4 0.007 0.008 -0.016
C5 0.032 -0.023 0.007
N6 -0.011 -0.033 -0.028
C7 -0.035 0.031 0.129
O8 0.032 -0.021 -0.078
H9 -2.439 -5.430 4.595
H10 0.064 0.007 -0.049
H11 0.000 0.002 0.002
H12 -0.002 0.013 -0.021
H13 -0.023 0.016 0.012
H14 -0.005 0.000 -0.012

Positions:
N1 -29.5 169.7 135.5
C2 23.6 137.5 15.1
O3 42.8 216.7 -74.9
C4 62.1 -8.5 4.0
C5 43.7 -75.5 -133.7
N6 -50.0 -167.8 -67.8
C7 -43.3 -108.6 54.4
O8 -101.0 -125.2 159.0
H9 -60.1 102.2 191.3
H10 -64.2 263.1 147.7
H11 159.9 -23.9 49.3
H12 -2.2 -10.4 -207.5
H13 132.0 -124.2 -174.3
H14 -111.3 -239.3 -102.9